**Vibrations, computed (gas phase, harmonic)**

**CCc1cc2[nH]cnc2c(C(F)(F)F)c1Cl, C10H8ClF3N2**

Frequencies (harmonic, cm-1): 45, 66, 85, 110, 143, 172, 210, 221, 241, 292, 298, 333, 337, 367, 386, 410, 452, 484, 528, 546, 592, 646, 654, 709, 724, 758, 795, 801, 838, 877, 882, 912, 957, 983, 1059, 1092, 1095, 1108, 1173, 1177, 1205, 1234, 1278, 1284, 1298, 1346, 1358, 1390, 1409, 1414, 1455, 1496, 1505, 1510, 1520, 1542, 1619, 1672, 3042, 3055, 3100, 3120, 3131, 3184, 3255, 3680
Zero-point energy: 106.7 kcal/mol
Entropy at 298.15 K (vibrations below 60 cm^-1 counted as 60): 488.8 J/(mol K)
Rotational constants (GHz): 0.573, 0.501, 0.289

**CCc1cc2c(C)c(N)cc(C)c2cc1C#N, C15H16N2**

Frequencies (harmonic, cm-1): 53, 62, 66, 82, 117, 125, 169, 180, 197, 199, 249, 259, 291, 306, 329, 337, 360, 381, 405, 439, 463, 481, 521, 540, 573, 582, 600, 632, 665, 688, 722, 729, 767, 783, 802, 871, 896, 902, 917, 966, 1007, 1044, 1051, 1063, 1082, 1086, 1096, 1106, 1164, 1184, 1236, 1271, 1271, 1286, 1311, 1354, 1360, 1401, 1414, 1415, 1423, 1436, 1472, 1483, 1493, 1496, 1501, 1506, 1514, 1516, 1519, 1539, 1634, 1656, 1663, 1674, 2270, 3029, 3037, 3040, 3047, 3090, 3100, 3100, 3121, 3126, 3128, 3129, 3158, 3193, 3205, 3577, 3678
Zero-point energy: 172.2 kcal/mol
Entropy at 298.15 K (vibrations below 60 cm^-1 counted as 60): 535.8 J/(mol K)
Rotational constants (GHz): 0.818, 0.322, 0.237

**CCc1cc2c(NC)cccc2cc1N(C)C, C15H20N2**

Frequencies (harmonic, cm-1): 46, 62, 83, 101, 114, 148, 160, 193, 209, 228, 234, 258, 284, 293, 307, 314, 337, 387, 403, 432, 437, 491, 499, 516, 549, 578, 618, 632, 664, 734, 740, 767, 780, 792, 798, 864, 874, 891, 899, 936, 973, 981, 1023, 1075, 1082, 1084, 1093, 1110, 1122, 1148, 1162, 1176, 1183, 1196, 1216, 1236, 1240, 1279, 1290, 1312, 1341, 1353, 1360, 1402, 1405, 1422, 1442, 1462, 1468, 1473, 1486, 1492, 1496, 1499, 1501, 1503, 1510, 1516, 1521, 1531, 1533, 1556, 1630, 1642, 1675, 2959, 2965, 2996, 3037, 3050, 3076, 3078, 3084, 3101, 3116, 3128, 3131, 3136, 3142, 3167, 3177, 3188, 3194, 3214, 3610
Zero-point energy: 202.1 kcal/mol
Entropy at 298.15 K (vibrations below 60 cm^-1 counted as 60): 534.2 J/(mol K)
Rotational constants (GHz): 0.821, 0.302, 0.239

**CCc1cc2c(cc1OC)[C@@H](C(F)(F)F)[C@@H](C)[C@@H](NOC)[C@H]2N, C16H23F3N2O2**

Frequencies (harmonic, cm-1): 24, 36, 44, 57, 73, 77, 86, 104, 125, 134, 146, 171, 184, 198, 204, 220, 225, 238, 245, 272, 288, 289, 299, 304, 315, 321, 342, 373, 405, 443, 468, 479, 505, 519, 547, 561, 582, 611, 651, 667, 714, 732, 752, 767, 794, 797, 813, 826, 855, 876, 890, 904, 915, 930, 977, 1017, 1030, 1050, 1067, 1084, 1092, 1096, 1108, 1118, 1142, 1148, 1177, 1181, 1182, 1185, 1205, 1215, 1218, 1226, 1234, 1237, 1270, 1286, 1287, 1301, 1304, 1321, 1328, 1357, 1359, 1370, 1379, 1398, 1401, 1408, 1419, 1429, 1445, 1465, 1484, 1486, 1492, 1502, 1504, 1507, 1512, 1515, 1517, 1518, 1527, 1554, 1620, 1659, 1665, 3019, 3023, 3025, 3039, 3039, 3048, 3051, 3068, 3078, 3090, 3092, 3093, 3115, 3126, 3129, 3130, 3134, 3149, 3156, 3256, 3432, 3523, 3612
Zero-point energy: 240.7 kcal/mol
Entropy at 298.15 K (vibrations below 60 cm^-1 counted as 60): 670.3 J/(mol K)
Rotational constants (GHz): 0.329, 0.189, 0.134